## Geometry and vibrations of CC(=O)OC[C@H](CC=O)B(O)O, C6H11BO5, computed (gas phase, Å, at the energy minimum)

23
CC(=O)OC[C@H](CC=O)B(O)O C6H11BO5
H -2.8818 -0.4472 -0.7079
H 2.6624 1.4760 1.6746
O 2.8409 0.6925 -1.2086
C -1.7368 1.1960 -0.0679
H -1.3201 2.0944 -0.5473
H 1.2954 -1.4309 -0.9831
H 3.1990 2.6402 0.4499
C 0.5590 -0.6334 -1.0569
O -2.0647 1.2408 1.0989
C -1.8950 -0.0344 -0.9234
O 0.8979 0.4086 -0.1202
O -1.5188 -1.3549 1.8493
C -0.8266 -1.1177 -0.6760
C 2.1033 0.9868 -0.3057
B -0.8183 -1.7819 0.7745
H -1.0504 -1.9380 -1.3659
H -1.8728 0.2664 -1.9724
H 1.4905 2.5847 0.9784
H 0.5934 -0.2195 -2.0654
O -0.0447 -2.9005 0.8928
H -1.9280 -0.4846 1.7307
H -0.0652 -3.2441 1.7887
C 2.3815 2.0006 0.7627

Frequencies (harmonic, cm-1): 35, 43, 52, 70, 91, 128, 158, 166, 203, 228, 272, 311, 382, 428, 468, 506, 562, 604, 619, 640, 678, 759, 787, 871, 922, 937, 979, 1006, 1014, 1034, 1048, 1072, 1109, 1123, 1147, 1196, 1240, 1272, 1286, 1306, 1357, 1391, 1414, 1426, 1429, 1445, 1481, 1488, 1488, 1519, 1761, 1806, 2977, 3030, 3044, 3058, 3065, 3097, 3123, 3140, 3181, 3650, 3852
Zero-point energy: 114.3 kcal/mol
Entropy at 298.15 K (vibrations below 60 cm^-1 counted as 60): 484.4 J/(mol K)
Rotational constants (GHz): 1.161, 0.668, 0.560